Calculated positions (Å), displacements from the relaxed shape (Å), forces (meV/Å, ±9) and work on the way back, half of force times distance (meV), a distorted molecule. Atoms in the order of the SMILES, hydrogens last

**C[S@](=O)[C@H]1CC[C@@H](C=O)C1=O**

{"atoms": ["C", "S", "O", "C", "C", "C", "C", "C", "O", "C", "O", "H", "H", "H", "H", "H", "H", "H", "H", "H", "H"],
 "positions": [[-2.937, 0.259, -0.326], [-1.352, 0.867, -0.968], [-1.422, 0.924, -2.472], [-0.391, -0.67, -0.514], [0.933, -0.621, -1.296], [1.861, 0.204, -0.372], [1.412, -0.164, 1.05], [1.529, 0.905, 2.109], [2.071, 1.954, 1.924], [-0.015, -0.612, 0.926], [-0.815, -0.882, 1.829], [-3.622, 1.01, -0.446], [-2.802, -0.07, 0.684], [-3.222, -0.634, -0.975], [-0.991, -1.525, -0.814], [0.849, -0.205, -2.303], [1.343, -1.618, -1.386], [2.887, 0.082, -0.538], [1.646, 1.314, -0.494], [1.944, -1.071, 1.395], [1.098, 0.612, 3.08]],
 "displacements": [[-0.018, 0.032, 0.038], [-0.001, 0.022, 0.005], [0.013, 0.032, -0.023], [0.004, 0.01, 0.051], [-0.015, -0.001, -0.011], [0.025, -0.026, -0.007], [0.002, 0.008, 0.007], [-0.019, 0.016, -0.001], [-0.032, 0.011, -0.001], [0.029, 0.012, 0.016], [-0.027, -0.014, 0.0], [0.016, -0.026, 0.013], [0.002, 0.0, 0.006], [-0.011, -0.018, 0.011], [0.036, 0.005, 0.002], [0.002, 0.004, -0.015], [-0.002, 0.014, -0.015], [-0.009, 0.007, 0.007], [0.014, 0.022, 0.013], [-0.013, -0.019, -0.004], [0.007, -0.028, -0.001]],
 "forces": [[1582.0, -2901.0, -1610.0], [-87.0, -46.0, -737.0], [-32.0, -274.0, 1402.0], [282.0, 106.0, -1709.0], [436.0, 525.0, 525.0], [-2177.0, 1795.0, 278.0], [559.0, -426.0, -151.0], [106.0, -805.0, 225.0], [185.0, 634.0, -50.0], [-2106.0, -620.0, 1038.0], [1521.0, 505.0, -907.0], [-1680.0, 1847.0, -129.0], [56.0, -7.0, 622.0], [319.0, 1132.0, 780.0], [-256.0, 10.0, 307.0], [-190.0, -12.0, 222.0], [-63.0, -388.0, -40.0], [1386.0, -349.0, -236.0], [255.0, -1245.0, 15.0], [-28.0, 334.0, 138.0], [-69.0, 186.0, 20.0]],
 "work": [[91.0], [2.0], [21.0], [42.0], [6.0], [52.0], [2.0], [8.0], [-1.0], [26.0], [24.0], [38.0], [-2.0], [8.0], [4.0], [2.0], [2.0], [8.0], [12.0], [3.0], [3.0]]}

Sum of the work: 352 meV. Energy above the relaxed shape: 350 meV